**Computed bond dissociation enthalpy by substituent (isolated molecules, 298.15 K, machine-learned potential, ±0.5 kcal/mol)**

substituent: molecule | product | bond dissociation enthalpy (kcal/mol)
- isopropenyl: C=C(C)C1=CCCC1SC | C=C(C)C1=C[CH]CC1SC + [H] | 79.5
- nitro: CSC1CCC=C1[N+](=O)[O-] | CSC1C[CH]C=C1[N+](=O)[O-] + [H] | 81.7
- cyclobutyl: CSC1CCC=C1C1CCC1 | CSC1C[CH]C=C1C1CCC1 + [H] | 84.1
- phenoxy: CSC1CCC=C1Oc1ccccc1 | CSC1C[CH]C=C1Oc1ccccc1 + [H] | 84.2
- H: CSC1C=CCC1 | CSC1C=C[CH]C1 + [H] | 84.3
- methoxy: COC1=CCCC1SC | COC1=C[CH]CC1SC + [H] | 85.3

- carbamoyl: CS(=O)(=O)c1ccccc1C(N)=O | CS(=O)(=O)c1c[c]ccc1C(N)=O + [H] | 113.4
- methylsulfonyl: CS(=O)(=O)c1ccccc1S(C)(=O)=O | CS(=O)(=O)c1c[c]ccc1S(C)(=O)=O + [H] | 113.5
- hydroxymethyl: CS(=O)(=O)c1ccccc1CO | CS(=O)(=O)c1c[c]ccc1CO + [H] | 113.5
- methyl: Cc1ccccc1S(C)(=O)=O | Cc1cc[c]cc1S(C)(=O)=O + [H] | 113.5
- trifluoromethyl: CS(=O)(=O)c1ccccc1C(F)(F)F | CS(=O)(=O)c1c[c]ccc1C(F)(F)F + [H] | 113.6
- dimethylamino: CN(C)c1ccccc1S(C)(=O)=O | CN(C)c1cc[c]cc1S(C)(=O)=O + [H] | 113.6
- acetamido: CC(=O)Nc1ccccc1S(C)(=O)=O | CC(=O)Nc1cc[c]cc1S(C)(=O)=O + [H] | 113.9
- amino: CS(=O)(=O)c1ccccc1N | CS(=O)(=O)c1c[c]ccc1N + [H] | 114.2